Calculated conformers (isolated molecules, atoms numbered as in the SMILES, hydrogens last, from a machine-learned potential, ±0.4 kJ/mol):

CC(=N)c1ccc(C(F)(F)F)cc1:

conformer	shape	relative energy (kJ/mol)
1	C1-C2-C4-C5 0°; C6-C7-C8-F9 33°	0.00
2	C1-C2-C4-C5 -152°; C6-C7-C8-F9 -149°	6.10

CC(=N)c1ccc(C)cc1:

conformer	shape	relative energy (kJ/mol)
1	C1-C2-C4-C5 179°	0.00
2	C1-C2-C4-C5 24°	4.08

CC(=O)C(=N)CC1CC1:

conformer	shape	relative energy (kJ/mol)
1	C1-C2-C4-N5 0°; C2-C4-C6-C7 177°; C4-C6-C7-C8 150°	0.00
2	C1-C2-C4-N5 -8°; C2-C4-C6-C7 -86°; C4-C6-C7-C8 155°	3.96
3	C1-C2-C4-N5 -4°; C2-C4-C6-C7 -72°; C4-C6-C7-C8 -78°	4.43

CC(=O)C(=N)C[N+](=O)[O-]:

conformer	shape	relative energy (kJ/mol)
1	C1-C2-C4-N5 -14°; C2-C4-C6-N7 -64°; C4-C6-N7-O8 163°	0.00
2	C1-C2-C4-N5 -20°; C2-C4-C6-N7 -65°; C4-C6-N7-O8 171°	0.77
3	C1-C2-C4-N5 168°; C2-C4-C6-N7 -69°; C4-C6-N7-O8 -178°	4.13

CC(=O)C(=N)C[SiH3]:

conformer	shape	relative energy (kJ/mol)
1	C1-C2-C4-N5 0°; C2-C4-C6-Si7 86°	0.00
2	C1-C2-C4-N5 -1°; C2-C4-C6-Si7 -86°	8.01
3	C1-C2-C4-N5 180°; C2-C4-C6-Si7 179°; hydrogen bond N5-H···O3 2.22 Å	8.36
4	C1-C2-C4-N5 176°; C2-C4-C6-Si7 -88°; hydrogen bond N5-H···O3 2.20 Å	9.99

CC(=O)CC(=N)C1CCC1:

conformer	shape	relative energy (kJ/mol)
1	C1-C2-C4-C5 -89°; C2-C4-C5-N6 95°; C4-C5-C7-C8 -174°	0.00
2	C1-C2-C4-C5 77°; C2-C4-C5-N6 -94°; C4-C5-C7-C8 -174°	2.16
3	C1-C2-C4-C5 -168°; C2-C4-C5-N6 108°; C4-C5-C7-C8 -166°	3.36